A distorted molecule, computed positions (Å), displacements from the relaxed shape (Å), forces (eV/Å, ±0.009) and work on the way back, half of force times distance (eV). Atoms in the order of the SMILES, hydrogens last

**CC(=O)N/C=C\Cc1ccccc1**

atom	x (Å)	y (Å)	z (Å)	dx (Å)	dy (Å)	dz (Å)	Fx (eV/Å)	Fy (eV/Å)	Fz (eV/Å)	work (eV)
C1	-3.102	-0.854	-0.797	-0.104	0.020	-0.033	4.976	-0.711	-2.267	0.228
C2	-2.710	0.400	-0.075	0.011	-0.034	-0.006	-9.775	2.366	0.477	0.095
O3	-3.856	1.101	0.328	-0.263	0.010	-0.134	6.346	-3.031	-0.993	0.783
N4	-1.569	0.928	-0.375	-0.160	0.090	-0.270	9.960	-0.358	1.690	1.041
C5	-0.858	1.914	0.422	0.118	-0.094	-0.092	-4.320	5.185	3.493	0.659
C6	0.356	2.531	0.543	0.070	0.080	0.011	0.215	-9.623	-5.399	0.407
C7	1.591	1.738	-0.141	0.115	-0.062	-0.015	-3.556	1.382	-3.218	0.223
C8	1.598	0.257	0.121	0.061	-0.039	0.115	-0.485	0.350	-8.218	0.494
C9	1.454	-0.159	1.333	-0.016	0.147	0.069	0.053	-6.214	1.256	0.414
C10	1.487	-1.623	1.347	-0.022	0.065	-0.046	1.446	-0.958	-0.982	0.024
C11	1.804	-2.609	0.158	0.194	-0.114	-0.104	-2.216	-3.644	14.259	0.749
C12	1.610	-2.055	-0.920	-0.069	-0.147	0.075	-0.127	0.696	-6.136	0.277
C13	1.607	-0.805	-1.091	-0.036	-0.285	0.029	0.416	13.801	-0.969	1.988
H14	-3.521	-0.544	-1.763	0.020	0.125	-0.079	-0.614	-0.269	0.718	0.051
H15	-3.632	-1.453	-0.132	0.006	0.024	-0.008	-1.288	-1.123	0.432	0.019
H16	-2.061	-1.471	-1.233	0.031	-0.042	-0.231	-2.730	1.447	1.585	0.256
H17	-0.638	0.210	-0.374	0.090	-0.004	0.128	-3.517	1.153	-1.103	0.231
H18	-1.634	2.536	1.183	0.143	-0.012	0.190	1.532	-1.824	-2.423	0.110
H19	0.516	3.334	1.031	0.061	-0.052	-0.015	0.700	5.229	3.680	0.142
H20	2.536	2.040	0.128	0.153	-0.184	-0.182	2.014	1.479	0.729	0.048
H21	1.421	2.055	-1.293	-0.083	-0.007	-0.105	0.835	-1.184	2.283	0.150
H22	1.316	0.459	2.166	-0.054	0.141	0.023	-0.214	0.471	1.208	-0.053
H23	1.372	-1.974	2.327	-0.081	0.164	-0.046	-0.017	-1.280	1.088	0.129
H24	1.602	-3.749	0.335	-0.034	-0.179	-0.026	0.954	2.359	-0.095	0.226
H25	1.686	-2.462	-1.797	-0.074	0.063	0.082	0.111	-3.499	-4.708	0.307
H26	1.750	-0.190	-2.241	0.053	-0.123	-0.140	-0.695	-2.199	3.613	0.136

Sum of the work: 9.138 eV. Energy above the relaxed shape: 9.667 eV